## Bonds broken and formed, computed (isolated molecules, 298.15 K, bond dissociation enthalpies in kcal/mol, ±0.6 kcal/mol)

COC(=O)c1cccnc1C(C)C + chloromethane (CCl) -> Cc1cccnc1C(C)C + COC(=O)Cl
Broken: C-C in COC(=O)c1cccnc1C(C)C 104.3, C-Cl in chloromethane (CCl) 83.6
Formed: C-C in Cc1cccnc1C(C)C 102.4, C-Cl in COC(=O)Cl 86.0
ΔH = 187.9 - 188.4 = -0.5 kcal/mol

ONc1ccc[nH]1 + hydrogen sulfide (S) -> ONS + pyrrole (c1cc[nH]c1)
Broken: N-C in ONc1ccc[nH]1 90.0, S-H in hydrogen sulfide (S) 90.9
Formed: N-S in ONS 49.5, C-H in pyrrole (c1cc[nH]c1) 119.8
ΔH = 180.9 - 169.3 = 11.6 kcal/mol

CC(C)c1ccncc1C(F)(F)F + hydrogen sulfide (S) -> CC(C)S + 3-trifluoromethylpyridine (FC(F)(F)c1cccnc1)
Broken: C-C in CC(C)c1ccncc1C(F)(F)F 101.6, S-H in hydrogen sulfide (S) 90.9
Formed: C-S in CC(C)S 73.7, C-H in 3-trifluoromethylpyridine (FC(F)(F)c1cccnc1) 113.5
ΔH = 192.5 - 187.2 = 5.3 kcal/mol